## Conformers (calculated, isolated molecules, atoms numbered as in the SMILES, hydrogens last, from a machine-learned potential, ±0.4 kJ/mol)

### C=C[C@@H]1C[C@@H](C(C)=O)[C@H](C)S1

| conformer | shape | ΔE (kJ/mol) |
| --- | --- | --- |
| 1 | C1-C2-C3-C4 -125°; C4-C5-C6-C7 170° | 0.0 |
| 2 | C1-C2-C3-C4 -127°; C4-C5-C6-C7 -115° | 1.6 |
| 3 | C1-C2-C3-C4 112°; C4-C5-C6-C7 -87° | 1.6 |
| 4 | C1-C2-C3-C4 113°; C4-C5-C6-C7 -69° | 2.2 |
| 5 | C1-C2-C3-C4 -127°; C4-C5-C6-C7 -78° | 4.7 |

### C=C[C@@H]1C[C@H](C(C)=O)[C@@H](C)S1

| conformer | shape | ΔE (kJ/mol) |
| --- | --- | --- |
| 1 | C1-C2-C3-C4 -124°; C4-C5-C6-C7 92° | 0.0 |
| 2 | C1-C2-C3-C4 -124°; C4-C5-C6-C7 120° | 0.6 |
| 3 | C1-C2-C3-C4 -124°; C4-C5-C6-C7 67° | 0.8 |
| 4 | C1-C2-C3-C4 -124°; C4-C5-C6-C7 -75° | 4.0 |
| 5 | C1-C2-C3-C4 114°; C4-C5-C6-C7 110° | 7.2 |

### C=C[C@@H]1C[C@H](C(C)=O)[C@H](C)S1

| conformer | shape | ΔE (kJ/mol) |
| --- | --- | --- |
| 1 | C1-C2-C3-C4 -127°; C4-C5-C6-C7 167° | 0.0 |
| 2 | C1-C2-C3-C4 -125°; C4-C5-C6-C7 32° | 6.5 |
| 3 | C1-C2-C3-C4 114°; C4-C5-C6-C7 168° | 6.6 |
| 4 | C1-C2-C3-C4 -7°; C4-C5-C6-C7 167° | 7.5 |
| 5 | C1-C2-C3-C4 112°; C4-C5-C6-C7 31° | 12.6 |

### O/N=C(/CCl)Cc1ccco1

| conformer | shape | ΔE (kJ/mol) |
| --- | --- | --- |
| 1 | H12-O1-N2-C3 178°; N2-C3-C4-Cl5 -115°; N2-C3-C6-C7 -140°; C3-C6-C7-C8 -112° | 0.0 |
| 2 | H12-O1-N2-C3 179°; N2-C3-C4-Cl5 116°; N2-C3-C6-C7 94°; C3-C6-C7-C8 -106° | 1.3 |
| 3 | H12-O1-N2-C3 179°; N2-C3-C4-Cl5 115°; N2-C3-C6-C7 89°; C3-C6-C7-C8 -108° | 1.3 |
| 4 | H12-O1-N2-C3 177°; N2-C3-C4-Cl5 115°; N2-C3-C6-C7 91°; C3-C6-C7-C8 -26° | 3.4 |

19
O/N=C(/CCl)Cc1ccco1 conformer 1, 0.0 kJ/mol
O -0.39 -2.39 2.35
N 0.18 -2.53 1.08
C 0.45 -1.41 0.54
C 1.07 -1.50 -0.81
Cl 2.75 -0.85 -0.77
C 0.23 -0.06 1.17
C -0.27 0.93 0.17
C 0.26 2.05 -0.39
C -0.71 2.53 -1.33
C -1.75 1.66 -1.26
O -1.50 0.68 -0.36
H -0.56 -3.30 2.60
H 1.13 -2.53 -1.13
H 0.53 -0.90 -1.54
H 1.17 0.31 1.56
H -0.47 -0.16 2.00
H 1.23 2.46 -0.17
H -0.64 3.40 -1.96
H -2.70 1.61 -1.77

19
O/N=C(/CCl)Cc1ccco1 conformer 2, 1.3 kJ/mol
O 1.42 1.61 -1.77
N 1.10 0.30 -2.15
C 0.97 -0.47 -1.14
C 0.57 -1.87 -1.46
Cl 1.87 -3.02 -0.98
C 1.14 -0.06 0.30
C -0.16 0.32 0.91
C -0.72 1.50 1.25
C -2.03 1.20 1.77
C -2.15 -0.14 1.69
O -1.03 -0.70 1.17
H 1.50 2.05 -2.62
H 0.41 -1.98 -2.53
H -0.31 -2.16 -0.91
H 1.58 -0.89 0.85
H 1.81 0.79 0.35
H -0.27 2.47 1.14
H -2.76 1.89 2.15
H -2.94 -0.83 1.96

19
O/N=C(/CCl)Cc1ccco1 conformer 3, 1.3 kJ/mol
O 0.53 1.91 -1.82
N 1.31 0.75 -1.85
C 1.39 0.20 -0.69
C 2.17 -1.06 -0.65
Cl 3.63 -0.86 0.37
C 0.73 0.72 0.56
C -0.64 0.19 0.71
C -1.88 0.73 0.59
C -2.82 -0.32 0.83
C -2.08 -1.43 1.08
O -0.75 -1.14 1.01
H 0.58 2.21 -2.73
H 1.59 -1.86 -0.19
H 2.50 -1.34 -1.64
H 0.68 1.81 0.51
H 1.34 0.44 1.41
H -2.09 1.76 0.35
H -3.89 -0.26 0.83
H -2.33 -2.45 1.31

19
O/N=C(/CCl)Cc1ccco1 conformer 4, 3.4 kJ/mol
O -2.45 1.05 -0.63
N -1.30 1.71 -1.09
C -0.30 1.50 -0.33
C 0.97 2.13 -0.79
Cl 1.51 3.38 0.38
C -0.30 0.67 0.92
C 0.06 -0.75 0.61
C -0.04 -1.52 -0.50
C 0.46 -2.81 -0.14
C 0.82 -2.72 1.16
O 0.59 -1.47 1.63
H -3.11 1.33 -1.26
H 0.83 2.62 -1.75
H 1.78 1.40 -0.84
H 0.43 1.08 1.61
H -1.28 0.72 1.39
H -0.44 -1.20 -1.45
H 0.53 -3.68 -0.77
H 1.25 -3.42 1.86

### O/N=C(\CCl)Cc1ccco1

| conformer | shape | ΔE (kJ/mol) |
| --- | --- | --- |
| 1 | H12-O1-N2-C3 -180°; N2-C3-C4-Cl5 119°; N2-C3-C6-C7 125°; C3-C6-C7-C8 112° | 0.0 |
| 2 | H12-O1-N2-C3 -180°; N2-C3-C4-Cl5 109°; N2-C3-C6-C7 115°; C3-C6-C7-C8 -97° | 2.4 |
| 3 | H12-O1-N2-C3 -179°; N2-C3-C4-Cl5 102°; N2-C3-C6-C7 110°; C3-C6-C7-C8 -29° | 3.1 |
| 4 | H12-O1-N2-C3 180°; N2-C3-C4-Cl5 86°; N2-C3-C6-C7 -126°; C3-C6-C7-C8 96° | 5.5 |

19
O/N=C(\CCl)Cc1ccco1 conformer 1, 0.0 kJ/mol
O 0.86 0.09 3.46
N 0.24 0.85 2.45
C -0.21 0.13 1.50
C -0.07 -1.36 1.41
Cl -1.70 -2.11 1.38
C -0.90 0.86 0.38
C -0.30 0.56 -0.95
C -0.74 -0.12 -2.04
C 0.33 -0.09 -2.99
C 1.34 0.59 -2.40
O 0.98 0.99 -1.15
H 1.12 0.77 4.08
H 0.45 -1.76 2.27
H 0.41 -1.64 0.49
H -1.95 0.56 0.35
H -0.85 1.93 0.59
H -1.70 -0.58 -2.15
H 0.35 -0.52 -3.97
H 2.33 0.87 -2.71

19
O/N=C(\CCl)Cc1ccco1 conformer 2, 2.4 kJ/mol
O 2.12 -2.51 -1.20
N 0.87 -2.28 -0.60
C 0.40 -1.12 -0.90
C 1.09 -0.12 -1.77
Cl 0.22 0.00 -3.33
C -0.94 -0.79 -0.31
C -0.88 0.35 0.65
C -0.78 0.41 2.01
C -0.73 1.80 2.34
C -0.79 2.47 1.17
O -0.88 1.60 0.13
H 2.32 -3.40 -0.89
H 2.11 -0.41 -1.99
H 1.05 0.87 -1.32
H -1.32 -1.67 0.20
H -1.63 -0.53 -1.12
H -0.76 -0.43 2.68
H -0.66 2.24 3.32
H -0.79 3.52 0.91

19
O/N=C(\CCl)Cc1ccco1 conformer 3, 3.1 kJ/mol
O -3.38 0.51 0.37
N -2.23 0.05 1.02
C -1.17 0.64 0.62
C -1.14 1.71 -0.43
Cl -0.98 3.31 0.37
C 0.12 0.22 1.25
C 0.97 -0.53 0.28
C 0.69 -1.31 -0.78
C 1.95 -1.76 -1.30
C 2.89 -1.21 -0.50
O 2.32 -0.45 0.47
H -4.07 -0.01 0.78
H -2.05 1.73 -1.01
H -0.27 1.59 -1.07
H 0.66 1.11 1.59
H -0.10 -0.39 2.13
H -0.30 -1.55 -1.15
H 2.12 -2.41 -2.14
H 3.97 -1.26 -0.49

19
O/N=C(\CCl)Cc1ccco1 conformer 4, 5.5 kJ/mol
O 3.39 1.01 -0.06
N 2.12 1.45 -0.46
C 1.31 0.48 -0.64
C 1.69 -0.96 -0.45
Cl 1.48 -1.45 1.26
C -0.08 0.83 -1.06
C -1.12 0.25 -0.17
C -1.81 0.73 0.89
C -2.62 -0.35 1.37
C -2.36 -1.40 0.56
O -1.45 -1.05 -0.39
H 3.87 1.84 0.03
H 2.73 -1.13 -0.70
H 1.04 -1.61 -1.04
H -0.25 0.48 -2.08
H -0.17 1.92 -1.07
H -1.75 1.73 1.29
H -3.30 -0.35 2.20
H -2.72 -2.41 0.52

### COc1ccc(/C=C/C=C/[S@@](C)=O)cc1

| conformer | shape | ΔE (kJ/mol) |
| --- | --- | --- |
| 1 | C1-O2-C3-C4 179°; C5-C6-C7-C8 -2°; C7-C8-C9-C10 -179°; C9-C10-S11-C12 -118° | 0.0 |
| 2 | C1-O2-C3-C4 0°; C5-C6-C7-C8 -2°; C7-C8-C9-C10 -179°; C9-C10-S11-C12 -118° | 1.1 |
| 3 | C1-O2-C3-C4 179°; C5-C6-C7-C8 -8°; C7-C8-C9-C10 178°; C9-C10-S11-C12 120° | 5.8 |
| 4 | C1-O2-C3-C4 0°; C5-C6-C7-C8 -6°; C7-C8-C9-C10 178°; C9-C10-S11-C12 121° | 6.4 |